# Bond dissociation enthalpy by substituent, computed (isolated molecules, 298.15 K, ±0.5 kcal/mol)

substituent,molecule,product,bond dissociation enthalpy (kcal/mol)
fluoromethyl,COCC(N)CF,COC[C](N)CF + [H],90.5
carboxy,COCC(N)C(=O)O,COC[C](N)C(=O)O + [H],80.0
chloromethyl,COCC(N)CCl,COC[C](N)CCl + [H],88.8
aminomethyl,COCC(N)CN,COC[C](N)CN + [H],92.4
H,COCCN,COC[CH]N + [H],92.1
methyl,COCC(C)N,COC[C](C)N + [H],91.3
propargyl,C#CCC(N)COC,C#CC[C](N)COC + [H],92.1
2-oxopropyl,COCC(N)CC(C)=O,COC[C](N)CC(C)=O + [H],91.4

substituent,molecule,product,bond dissociation enthalpy (kcal/mol)
methylsulfonyl,CC(C)CNC(=O)c1cccc(S(C)(=O)=O)c1,CC(C)CNC(=O)c1c[c]cc(S(C)(=O)=O)c1 + [H],113.3
bromo,CC(C)CNC(=O)c1cccc(Br)c1,CC(C)CNC(=O)c1c[c]cc(Br)c1 + [H],112.9
formyl,CC(C)CNC(=O)c1cccc(C=O)c1,CC(C)CNC(=O)c1c[c]cc(C=O)c1 + [H],113.2
cyano,CC(C)CNC(=O)c1cccc(C#N)c1,CC(C)CNC(=O)c1c[c]cc(C#N)c1 + [H],113.5
trifluoromethyl,CC(C)CNC(=O)c1cccc(C(F)(F)F)c1,CC(C)CNC(=O)c1c[c]cc(C(F)(F)F)c1 + [H],113.4
ethynyl,C#Cc1cccc(C(=O)NCC(C)C)c1,C#Cc1c[c]cc(C(=O)NCC(C)C)c1 + [H],113.0
acetyl,CC(=O)c1cccc(C(=O)NCC(C)C)c1,CC(=O)c1c[c]cc(C(=O)NCC(C)C)c1 + [H],113.0
methoxy,COc1cccc(C(=O)NCC(C)C)c1,COc1c[c]cc(C(=O)NCC(C)C)c1 + [H],112.7